Electron affinities of radicals, computed (gas phase, 298.15 K, machine-learned potential, ±0.5 kcal/mol):

| radical | anion | electron affinity (kcal/mol) |
| --- | --- | --- |
| [NH]c1coc(CCO)n1 | [NH-]c1coc(CCO)n1 | 35.5 |
| Nc1coc(CC[O])n1 | Nc1coc(CC[O-])n1 | 48.6 |
| [NH]c1conn1 | [NH-]c1conn1 | 41.4 |
| [NH]c1csnn1 | [NH-]c1csnn1 | 45.8 |
| [NH]c1n[nH]c(CC(O)CO)n1 | [NH-]c1n[nH]c(CC(O)CO)n1 | 45.3 |
| NC1=N[N]C(CC(O)CO)=N1 | Nc1n[n-]c(CC(O)CO)n1 | 69.3 |
| Nc1n[nH]c(CC([O])CO)n1 | Nc1n[nH]c(CC([O-])CO)n1 | 76.4 |
| [NH]c1n[nH]nc1N | [NH-]c1n[nH]nc1N | 37.1 |
| Nc1nc(F)sc1CN(Cc1ccccc1)C([O])=O | Nc1nc(F)sc1CN(Cc1ccccc1)C(=O)[O-] | 93.5 |
| [NH]c1ncc(C#CC2(OC(F)(F)F)OCSC(CCO)C2O)s1 | [NH-]c1ncc(C#CC2(OC(F)(F)F)OCSC(CCO)C2O)s1 | 66.1 |
| Nc1ncc(C#CC2(OC(F)(F)F)OCSC(CCO)C2[O])s1 | Nc1ncc(C#CC2(OC(F)(F)F)OCSC(CCO)C2[O-])s1 | 85.3 |
| [NH]c1ncc(C=NO)[nH]1 | [NH-]c1ncc(C=NO)[nH]1 | 45.4 |
| Nc1ncc(C=N[O])[nH]1 | Nc1ncc(C=N[O-])[nH]1 | 44.4 |
| NC1=NC=C(C=NO)[N]1 | Nc1ncc(C=NO)[n-]1 | 52.4 |
| [NH]c1ncc(F)s1 | [NH-]c1ncc(F)s1 | 49.1 |
| [NH]c1nccc(NO)n1 | [NH-]c1nccc(NO)n1 | 62.8 |
| Nc1nccc([N]O)n1 | Nc1nccc([N-]O)n1 | 51.1 |
| Nc1nccc(N[O])n1 | Nc1nccc(N[O-])n1 | 38.5 |
| [NH]c1ncccc1NO | [NH-]c1ncccc1NO | 43.5 |
| Nc1ncccc1[N]O | Nc1ncccc1[N-]O | 33.6 |
| Nc1ncccc1N[O] | Nc1ncccc1N[O-] | 28.9 |
| [NH]c1nccnc1Cl | [NH-]c1nccnc1Cl | 60.8 |